# Enthalpies of homolysis of C=CC(=O)OCB(O)O, calculated (isolated molecules, 298.15 K, ±2 kJ/mol)

| bond | radicals formed | enthalpy of homolysis (kJ/mol) |
| --- | --- | --- |
| C-O | C=CC([O])=O + [CH2]B(O)O | 355 |
| C-H | C=CC(=O)O[CH]B(O)O + [H] (hydrogen atom) | 385 |
| C-O | C=C[C]=O + [O]CB(O)O | 407 |
| C-B | [CH2]OC(=O)C=C + O[B]O | 429 |
| C-C | [CH]=C (vinyl radical) + O=[C]OCB(O)O | 444 |
| C-H | [CH]=CC(=O)OCB(O)O + [H] (hydrogen atom) | 471 |
| C-H | C=[C]C(=O)OCB(O)O + [H] (hydrogen atom) | 475 |
| O-H | C=CC(=O)OCB([O])O + [H] (hydrogen atom) | 486 |
| B-O | C=CC(=O)OC[B]O + [OH] (hydroxyl radical) | 632 |